Computed conformers of C=CCCC(=N)OCCCO (isolated molecules, atoms numbered as in the SMILES, hydrogens last, ±0.1 kcal/mol):

conformer: shape | ΔE (kcal/mol)
1: C1-C2-C3-C4 -114°; C2-C3-C4-C5 60°; C3-C4-C5-N6 -121°; C4-C5-O7-C8 -174°; C5-O7-C8-C9 -99°; hydrogen bond O11-H···N6 1.96 Å | 0.00
2: C1-C2-C3-C4 -117°; C2-C3-C4-C5 -65°; C3-C4-C5-N6 101°; C4-C5-O7-C8 -178°; C5-O7-C8-C9 -99°; hydrogen bond O11-H···N6 1.96 Å | 0.11
3: C1-C2-C3-C4 3°; C2-C3-C4-C5 68°; C3-C4-C5-N6 -134°; C4-C5-O7-C8 175°; C5-O7-C8-C9 98°; hydrogen bond O11-H···N6 1.97 Å | 0.31
4: C1-C2-C3-C4 0°; C2-C3-C4-C5 180°; C3-C4-C5-N6 -115°; C4-C5-O7-C8 -179°; C5-O7-C8-C9 178° | 3.72
5: C1-C2-C3-C4 -118°; C2-C3-C4-C5 -178°; C3-C4-C5-N6 -117°; C4-C5-O7-C8 179°; C5-O7-C8-C9 -84° | 4.17